**Enthalpies of isomers (computed, gas phase, 298.15 K)**

**C13H13N (±3 kJ/mol)**

isomer	enthalpy above the lowest of these (kJ/mol)
C#Cc1cc2cccc(C(C)C)c2[nH]1	100
C#Cc1cccc2cc(C(C)C)[nH]c12	88
C=Cc1cccc2cc(C3CC3)[nH]c12	81
C=Cc1cc2cccc(C3CC3)c2[nH]1	72
Nc1ccc2cccc(C3CC3)c2c1	11
Nc1cccc2ccc(C3CC3)cc12	10
C=Cc1cccc2ccc(CN)cc12	5
C=Cc1ccc2cccc(CN)c2c1	0

**C7H10OS (±1.7 kJ/mol)**

isomer	enthalpy above the lowest of these (kJ/mol)
C[S@](=O)C=C=CC1CC1	311
C=C[C@H](C#CC)[S@](C)=O	270
S[C@H]1C[C@H]1/C=C/[C@@H]1CO1	251
COCc1csc(C)c1	57
CCc1ccc(SC)o1	48
OCCCc1cccs1	21
CCc1ccc(CO)s1	18
C[C@H](O)Cc1cccs1	0

**C7H11NO4 (±0.9 kJ/mol)**

isomer	enthalpy above the lowest of these (kJ/mol)
CC(=O)OC(=O)/C=C\[C@H](O)CN	3
CC(=O)OC(=O)/C=C/[C@H](O)CN	0

**C2H6N2O (±0.6 kJ/mol)**

isomer	enthalpy above the lowest of these (kJ/mol)
NC/C=N\O	3
NC/C=N/O	0

**C6H14N2O (±0.8 kJ/mol)**

isomer	enthalpy above the lowest of these (kJ/mol)
CN(C)[C@H]1C[N@@]1CCO	7
CN(C)[C@H]1C[N@]1CCO	0

**C10H8Cl2O2 (±1 kJ/mol)**

isomer	enthalpy above the lowest of these (kJ/mol)
O=C(/C=C\Cl)OCc1ccc(Cl)cc1	12
O=C(/C=C/Cl)OCc1ccc(Cl)cc1	0